Heats of reaction, computed (isolated molecules, 298.15 K, from a machine-learned potential, ±0.03 eV):

| reaction | type | heat of reaction (eV) |
| --- | --- | --- |
| COC(=O)c1ccccc1C(C)=O + C#N -> COC(=O)c1ccccc1C(C)(O)C#N | addition of hydrogen cyanide to the carbonyl group | -0.408 |
| COC(=O)c1ccccc1C(C)=O + C -> CC(=O)c1ccccc1C + COC=O | exchange of groups with methane | 0.285 |
| CC(=O)C1CN(S)CCO1 + C -> CC + O=CC1CN(S)CCO1 | exchange of groups with methane | 0.460 |
| CC(=O)C1CN(S)CCO1 + C#N -> CC(O)(C#N)C1CN(S)CCO1 | addition of hydrogen cyanide to the carbonyl group | -0.533 |
| NCC1CC(C(=O)O)C(=O)O1 -> NCC1CCC(=O)O1 + O=C=O | loss of carbon dioxide | -0.287 |
| NCC1CC(C(=O)O)C(=O)O1 + C -> CC1CC(CN)OC1=O + O=CO | exchange of groups with methane | 0.333 |
| O=CN1CCC(Cl)C1 + O -> O=CN1CCC(O)C1 + Cl | exchange of chlorine for hydroxyl | 0.185 |
| O=CN1CCC(Cl)C1 -> O=CN1CC=CC1 + Cl | loss of hydrogen chloride | 0.614 |
| CC(C)(C)CN=CC[N+](=O)[O-] + ClCl -> CC(C)(CCl)CN=CC[N+](=O)[O-] + Cl | chlorination of a saturated carbon | -1.273 |
| CC(C)(C)CN=CC[N+](=O)[O-] + 3 [H][H] -> CC(C)(C)CN=CCN + 2 O | reduction of the nitro group with hydrogen | -4.590 |
| CC(=O)NCc1cccc(C2CO2)c1 + O[N+](=O)[O-] -> CC(=O)NCc1cccc(C2CO2)c1[N+](=O)[O-] + O | nitration of the aromatic ring with nitric acid | -1.215 |
| CC(=O)NCc1cccc(C2CO2)c1 + ClCl -> CC(=O)NCc1cc(Cl)cc(C2CO2)c1 + Cl | chlorination of the aromatic ring | -1.280 |
| CCC=NCF + ClCl -> CC(Cl)C=NCF + Cl | chlorination of a saturated carbon | -1.271 |
| CCC=NCF + C -> CC + CC=NCF | exchange of groups with methane | 0.112 |
| CCc1ccccc1C#CCO + O[N+](=O)[O-] -> CCc1cc([N+](=O)[O-])ccc1C#CCO + O | nitration of the aromatic ring with nitric acid | -1.321 |
| CCc1ccccc1C#CCO + ClCl -> CC(Cl)c1ccccc1C#CCO + Cl | chlorination of a saturated carbon | -1.283 |
| NCOC(=O)CCl + O -> NCO + O=C(O)CCl | hydrolysis of the C(=O)-O bond | 0.185 |
| NCOC(=O)CCl + ClCl -> NCOC(=O)C(Cl)Cl + Cl | chlorination of a saturated carbon | -1.046 |
| CC(=S)OCc1cccs1 + ClCl -> CC(=S)OCc1ccc(Cl)s1 + Cl | chlorination of the aromatic ring | -1.089 |
| CC(=S)OCc1cccs1 + O[N+](=O)[O-] -> CC(=S)OCc1cc([N+](=O)[O-])cs1 + O | nitration of the aromatic ring with nitric acid | -1.229 |
| CS(=O)(=O)CC(Cl)c1ccccc1 + ClCl -> CS(=O)(=O)CC(Cl)c1ccc(Cl)cc1 + Cl | chlorination of the aromatic ring | -1.252 |
| CS(=O)(=O)CC(Cl)c1ccccc1 + O -> CS(=O)(=O)CC(O)c1ccccc1 + Cl | exchange of chlorine for hydroxyl | 0.109 |
| CC(C)(C)c1c[nH]c2ccccc12 + C -> CC(C)C + Cc1c[nH]c2ccccc12 | exchange of groups with methane | 0.169 |
| CC(C)(C)c1c[nH]c2ccccc12 + O[N+](=O)[O-] -> CC(C)(C)c1c[nH]c2cc([N+](=O)[O-])ccc12 + O | nitration of the aromatic ring with nitric acid | -1.407 |